Calculated reaction energies (gas phase, 298.15 K, ±1.8 to 4 kJ/mol)

{"reaction": "O=CC1CN1 + CN ⇌ CN=CC1CN1 + O", "heat_of_reaction_kj_per_mol": -21, "gibbs_energy_of_reaction_kj_per_mol": -16, "log10_k": 2.8}
{"reaction": "O=CC1CN1 + ClCl ⇌ O=CC1(Cl)CN1 + Cl", "heat_of_reaction_kj_per_mol": -120, "gibbs_energy_of_reaction_kj_per_mol": -118, "log10_k": 20.6}
{"reaction": "O=CC1CN1 + CO ⇌ COC(O)C1CN1", "heat_of_reaction_kj_per_mol": -53, "gibbs_energy_of_reaction_kj_per_mol": 1, "log10_k": -0.2}
{"reaction": "O=CC1CN1 + C#N ⇌ N#CC(O)C1CN1", "heat_of_reaction_kj_per_mol": -57, "gibbs_energy_of_reaction_kj_per_mol": -10, "log10_k": 1.8}
{"reaction": "O=[N+]([O-])C1CN1 + 3 [H][H] ⇌ NC1CN1 + 2 O", "heat_of_reaction_kj_per_mol": -442, "gibbs_energy_of_reaction_kj_per_mol": -428, "log10_k": 75.0}
{"reaction": "O=[N+]([O-])C1CN1 + ClCl ⇌ O=[N+]([O-])C1NC1Cl + Cl", "heat_of_reaction_kj_per_mol": -113, "gibbs_energy_of_reaction_kj_per_mol": -111, "log10_k": 19.5}
{"reaction": "O=[N+]([O-])C1CN1 + ClCl ⇌ O=[N+]([O-])C1(Cl)CN1 + Cl", "heat_of_reaction_kj_per_mol": -97, "gibbs_energy_of_reaction_kj_per_mol": -95, "log10_k": 16.6}
{"reaction": "SC1CN1 + ClCl ⇌ SC1(Cl)CN1 + Cl", "heat_of_reaction_kj_per_mol": -114, "gibbs_energy_of_reaction_kj_per_mol": -112, "log10_k": 19.7}
{"reaction": "SC1CN1 + ClCl ⇌ SC1NC1Cl + Cl", "heat_of_reaction_kj_per_mol": -119, "gibbs_energy_of_reaction_kj_per_mol": -118, "log10_k": 20.7}
{"reaction": "[SiH3]C1CN1 + ClCl ⇌ [SiH3]C1NC1Cl + Cl", "heat_of_reaction_kj_per_mol": -123, "gibbs_energy_of_reaction_kj_per_mol": -122, "log10_k": 21.3}
{"reaction": "[SiH3]C1CN1 + ClCl ⇌ [SiH3]C1(Cl)CN1 + Cl", "heat_of_reaction_kj_per_mol": -127, "gibbs_energy_of_reaction_kj_per_mol": -125, "log10_k": 22.0}
{"reaction": "c1cc(C2CN2)ccn1 + ClCl ⇌ ClC1(c2ccncc2)CN1 + Cl", "heat_of_reaction_kj_per_mol": -122, "gibbs_energy_of_reaction_kj_per_mol": -118, "log10_k": 20.7}
{"reaction": "c1cc(C2CN2)ccn1 + ClCl ⇌ Clc1cc(C2CN2)ccn1 + Cl", "heat_of_reaction_kj_per_mol": -130, "gibbs_energy_of_reaction_kj_per_mol": -128, "log10_k": 22.3}
{"reaction": "c1cc(C2CN2)ccn1 + ClCl ⇌ Clc1cnccc1C1CN1 + Cl", "heat_of_reaction_kj_per_mol": -121, "gibbs_energy_of_reaction_kj_per_mol": -118, "log10_k": 20.7}
{"reaction": "c1cc(C2CN2)ccn1 + O[N+](=O)[O-] ⇌ O=[N+]([O-])c1cc(C2CN2)ccn1 + O", "heat_of_reaction_kj_per_mol": -121, "gibbs_energy_of_reaction_kj_per_mol": -115, "log10_k": 20.2}
{"reaction": "c1ccc(CC2CN2)cc1 + O[N+](=O)[O-] ⇌ O=[N+]([O-])c1cccc(CC2CN2)c1 + O", "heat_of_reaction_kj_per_mol": -131, "gibbs_energy_of_reaction_kj_per_mol": -125, "log10_k": 21.8}
{"reaction": "c1ccc(CC2CN2)cc1 + ClCl ⇌ Clc1cccc(CC2CN2)c1 + Cl", "heat_of_reaction_kj_per_mol": -125, "gibbs_energy_of_reaction_kj_per_mol": -122, "log10_k": 21.4}
{"reaction": "c1ccc(CC2CN2)cc1 + ClCl ⇌ Clc1ccc(CC2CN2)cc1 + Cl", "heat_of_reaction_kj_per_mol": -124, "gibbs_energy_of_reaction_kj_per_mol": -122, "log10_k": 21.4}
{"reaction": "c1ccc(CC2CN2)cc1 + O[N+](=O)[O-] ⇌ O=[N+]([O-])c1ccccc1CC1CN1 + O", "heat_of_reaction_kj_per_mol": -122, "gibbs_energy_of_reaction_kj_per_mol": -115, "log10_k": 20.2}
{"reaction": "c1ccc(OC2CN2)cc1 + ClCl ⇌ Clc1ccccc1OC1CN1 + Cl", "heat_of_reaction_kj_per_mol": -115, "gibbs_energy_of_reaction_kj_per_mol": -113, "log10_k": 19.9}
{"reaction": "c1ccc(OC2CN2)cc1 + ClCl ⇌ Clc1ccc(OC2CN2)cc1 + Cl", "heat_of_reaction_kj_per_mol": -121, "gibbs_energy_of_reaction_kj_per_mol": -119, "log10_k": 20.8}
{"reaction": "c1ccc(OC2CN2)cc1 + O[N+](=O)[O-] ⇌ O=[N+]([O-])c1ccccc1OC1CN1 + O", "heat_of_reaction_kj_per_mol": -104, "gibbs_energy_of_reaction_kj_per_mol": -99, "log10_k": 17.3}
{"reaction": "c1ccc(OC2CN2)cc1 + ClCl ⇌ ClC1NC1Oc1ccccc1 + Cl", "heat_of_reaction_kj_per_mol": -120, "gibbs_energy_of_reaction_kj_per_mol": -118, "log10_k": 20.7}
{"reaction": "C#CC1CN1c1ccc(N)cc1 + [H][H] ⇌ C=CC1CN1c1ccc(N)cc1", "heat_of_reaction_kj_per_mol": -178, "gibbs_energy_of_reaction_kj_per_mol": -141, "log10_k": 24.6}
{"reaction": "C#CC1CN1c1ccc(N)cc1 + C ⇌ C#C + CC1CN1c1ccc(N)cc1", "heat_of_reaction_kj_per_mol": 16, "gibbs_energy_of_reaction_kj_per_mol": 15, "log10_k": -2.7}
{"reaction": "C#CC1CN1c1ccc(N)cc1 + ClCl ⇌ C#CC1(Cl)CN1c1ccc(N)cc1 + Cl", "heat_of_reaction_kj_per_mol": -115, "gibbs_energy_of_reaction_kj_per_mol": -113, "log10_k": 19.8}
{"reaction": "C#CC1CN1c1ccc(N)cc1 + O[N+](=O)[O-] ⇌ C#CC1CN1c1ccc(N)cc1[N+](=O)[O-] + O", "heat_of_reaction_kj_per_mol": -115, "gibbs_energy_of_reaction_kj_per_mol": -108, "log10_k": 18.8}
{"reaction": "C#CCC1CN1C(=O)OC + ClCl ⇌ C#CCC1(Cl)CN1C(=O)OC + Cl", "heat_of_reaction_kj_per_mol": -121, "gibbs_energy_of_reaction_kj_per_mol": -116, "log10_k": 20.3}
{"reaction": "C#CCC1CN1C(=O)OC + C ⇌ C#C + CCC1CN1C(=O)OC", "heat_of_reaction_kj_per_mol": 24, "gibbs_energy_of_reaction_kj_per_mol": 24, "log10_k": -4.3}
{"reaction": "C#CCC1CN1C(=O)OC + ClCl ⇌ C#CCC1C(Cl)N1C(=O)OC + Cl", "heat_of_reaction_kj_per_mol": -114, "gibbs_energy_of_reaction_kj_per_mol": -112, "log10_k": 19.6}
{"reaction": "C#CCC1CN1C(=O)OC + O ⇌ C#CCC1CN1C(=O)O + CO", "heat_of_reaction_kj_per_mol": 20, "gibbs_energy_of_reaction_kj_per_mol": 15, "log10_k": -2.6}
{"reaction": "C#CCC1CN1CCO + ClCl ⇌ C#CCC1C(Cl)N1CCO + Cl", "heat_of_reaction_kj_per_mol": -121, "gibbs_energy_of_reaction_kj_per_mol": -120, "log10_k": 21.1}
{"reaction": "C#CCC1CN1CCO + ClCl ⇌ C#CC(Cl)C1CN1CCO + Cl", "heat_of_reaction_kj_per_mol": -109, "gibbs_energy_of_reaction_kj_per_mol": -107, "log10_k": 18.8}
{"reaction": "C#CCC1CN1CCO + C ⇌ C#C + CCC1CN1CCO", "heat_of_reaction_kj_per_mol": 30, "gibbs_energy_of_reaction_kj_per_mol": 28, "log10_k": -5.0}
{"reaction": "C#CCC1CN1CCO ⇌ C#CCC1CN1C=C + O", "heat_of_reaction_kj_per_mol": 46, "gibbs_energy_of_reaction_kj_per_mol": -5, "log10_k": 0.8}
{"reaction": "C#CCN1CC1C#C + ClCl ⇌ C#CC(Cl)N1CC1C#C + Cl", "heat_of_reaction_kj_per_mol": -119, "gibbs_energy_of_reaction_kj_per_mol": -117, "log10_k": 20.5}
{"reaction": "C#CCN1CC1C#C + C ⇌ C#C + C#CC1CN1CC", "heat_of_reaction_kj_per_mol": 19, "gibbs_energy_of_reaction_kj_per_mol": 20, "log10_k": -3.5}
{"reaction": "C#CCN1CC1C#C + [H][H] ⇌ C#CCN1CC1C=C", "heat_of_reaction_kj_per_mol": -180, "gibbs_energy_of_reaction_kj_per_mol": -143, "log10_k": 25.0}
{"reaction": "C#CCN1CC1C#C + ClCl ⇌ C#CCN1C(Cl)C1C#C + Cl", "heat_of_reaction_kj_per_mol": -118, "gibbs_energy_of_reaction_kj_per_mol": -117, "log10_k": 20.5}
{"reaction": "C#CCN1CC1c1ccc(C(F)(F)F)cc1 + C ⇌ C#CCN1CC1c1ccc(C)cc1 + FC(F)F", "heat_of_reaction_kj_per_mol": 25, "gibbs_energy_of_reaction_kj_per_mol": 14, "log10_k": -2.4}
{"reaction": "C#CCN1CC1c1ccc(C(F)(F)F)cc1 + O[N+](=O)[O-] ⇌ C#CCN1CC1c1ccc(C(F)(F)F)c([N+](=O)[O-])c1 + O", "heat_of_reaction_kj_per_mol": -90, "gibbs_energy_of_reaction_kj_per_mol": -82, "log10_k": 14.4}
{"reaction": "C#CCN1CC1c1ccc(C(F)(F)F)cc1 + ClCl ⇌ C#CCN1C(Cl)C1c1ccc(C(F)(F)F)cc1 + Cl", "heat_of_reaction_kj_per_mol": -121, "gibbs_energy_of_reaction_kj_per_mol": -118, "log10_k": 20.7}
{"reaction": "C#CCN1CC1c1ccc(C(F)(F)F)cc1 + C ⇌ C#C + CCN1CC1c1ccc(C(F)(F)F)cc1", "heat_of_reaction_kj_per_mol": 19, "gibbs_energy_of_reaction_kj_per_mol": 19, "log10_k": -3.4}